Computed forces (±9 meV/Å), one bond to hydrogen stretched or pressed. Atoms in the order of the SMILES, hydrogens last

molecule	bond	relaxed length (Å)	length (Å)	force on H, away from its neighbour (meV/Å)	energy above the relaxed shape (meV)
N[C@@H](CF)Cc1ccccc1	C7–H19	1.082	0.995	3886	155
C=CCC[C@@H](N)COC	C7–H20	1.095	1.423	-4204	942
OCC[C@@H](Cl)CCB(O)O	C6–H17	1.095	1.205	-2525	153
COP(=O)(OC)[C@@H](C)CNC(C)=O	C9–H24	1.089	1.197	-2679	162